**Acidities, computed (isolated molecules, 298.15 K, machine-learned potential, ±2 kJ/mol)**

O=C(CBr)CC(O)S:

ion formed,atom,deprotonation enthalpy (kJ/mol)
O=C(CBr)CC(O)[S-],S,1399
O=C([CH-]C(O)S)CBr,C,1417
O=C([CH-]Br)CC(O)S,C,1424
O=C(CBr)CC([O-])S,O,1437

ON1CCN(F)CC1:

ion formed,atom,deprotonation enthalpy (kJ/mol)
[O-]N1CCN(F)CC1,O,1537

C=CCC=CC(=O)OC[N+](=O)[O-]:

ion formed,atom,deprotonation enthalpy (kJ/mol)
C=CCC=CC(=O)O[CH-][N+](=O)[O-],C,1475

CC(=O)NC1CC(N(C)C)C(=O)O1:

ion formed,atom,deprotonation enthalpy (kJ/mol)
CC(=O)[N-]C1CC(N(C)C)C(=O)O1,N,1444
CC(=O)NC1C[C-](N(C)C)C(=O)O1,C,1504
[CH2-]C(=O)NC1CC(N(C)C)C(=O)O1,C,1526

COCNS(=O)(=O)c1cccc(NC(C)=O)c1:

ion formed,atom,deprotonation enthalpy (kJ/mol)
COC[N-]S(=O)(=O)c1cccc(NC(C)=O)c1,N,1410
COCNS(=O)(=O)c1cccc([N-]C(C)=O)c1,N,1411
[CH2-]C(=O)Nc1cccc(S(=O)(=O)NCOC)c1,C,1491